# Enthalpies of homolysis of COc1ccc(C=NN)cc1 (computed, isolated molecules, 298.15 K, ±0.02 eV)

| bond | radicals formed | enthalpy of homolysis (eV) |
| --- | --- | --- |
| C-O | [CH3] + NN=Cc1ccc([O])cc1 | 2.642 |
| N-N | COc1ccc(C=[N])cc1 + [NH2] | 2.739 |
| N-H | COc1ccc(C=N[NH])cc1 + [H] | 3.698 |
| C-H | [CH2]Oc1ccc(C=NN)cc1 + [H] | 4.232 |
| C-H | COc1ccc([C]=NN)cc1 + [H] | 4.410 |
| C-O | C[O] + NN=Cc1cc[c]cc1 | 4.428 |
| C-C | COc1cc[c]cc1 + [CH]=NN | 4.784 |
| C-H | COc1[c]cc(C=NN)cc1 + [H] | 4.876 |
| C-H | COc1c[c]c(C=NN)cc1 + [H] | 4.886 |